**Enthalpies of isomers (calculated, isolated molecules, 298.15 K, from a machine-learned potential, ±0.02 eV)**

C4H8N2O4S

isomer	relative enthalpy (eV)
N[C@@]12CCO[C@]1(S(N)(=O)=O)O2	0.860
CC(=O)NN(C(=O)O)[S@@](C)=O	0.000

C6H6N2O

isomer	relative enthalpy (eV)
CC(=O)N[C@@H]1C=C1C#N	2.018
C=Cc1cnc(O)nc1	0.000

C10H11NO

isomer	relative enthalpy (eV)
c1ccc([C@@H]2N[C@H]2[C@H]2CO2)cc1	1.357
C=CC/C(=N\O)c1ccccc1	1.186
C=CC[C@@H]1O[C@H]1c1ccncc1	0.995
C=C(C)[C@@H]1O[C@H]1c1ccncc1	0.840
Cc1ccc(C2=NOCC2)cc1	0.589
C=C(/C=C/CO)c1ccncc1	0.502
C=C[C@@H](OC=N)c1ccccc1	0.186
CC(=O)[C@@H]1N[C@H]1c1ccccc1	0.000